**Bond strengths (calculated, gas phase, 298.15 K, machine-learned potential, ±0.5 kcal/mol)**

CC(C)(C)CC=CC(=O)CO:

bond: radicals formed; bond dissociation enthalpy (kcal/mol)
C-C: C[C](C)C + [CH2]C=CC(=O)CO; 69.9
C-H: CC(C)(C)CC=CC(=O)[CH]O + [H]; 80.0
C-C: CC(C)(C)CC=C[C]=O + [CH2]O; 82.2
C-H: CC(C)(C)[CH]C=CC(=O)CO + [H]; 85.4
C-C: [CH3] + C[C](C)CC=CC(=O)CO; 87.6
C-O: [CH2]C(=O)C=CCC(C)(C)C + [OH]; 90.3
C-C: [CH]=CCC(C)(C)C + O=[C]CO; 100.2
C-H: [CH2]C(C)(C)CC=CC(=O)CO + [H]; 102.6
C-C: [CH2]C(C)(C)C + [CH]=CC(=O)CO; 102.7
C-H: CC(C)(C)C[C]=CC(=O)CO + [H]; 106.8
O-H: CC(C)(C)CC=CC(=O)C[O] + [H]; 108.5
C-H: CC(C)(C)CC=[C]C(=O)CO + [H]; 109.6

CC(C)(C)CC=CC(=O)CS:

C-S: [CH2]C(=O)C=CCC(C)(C)C + [SH]; 68.1
C-C: C[C](C)C + [CH2]C=CC(=O)CS; 69.9
C-C: CC(C)(C)CC=C[C]=O + [CH2]S; 76.4
C-H: CC(C)(C)CC=CC(=O)[CH]S + [H]; 80.7
C-H: CC(C)(C)[CH]C=CC(=O)CS + [H]; 85.1
S-H: CC(C)(C)CC=CC(=O)C[S] + [H]; 87.5
C-C: [CH3] + C[C](C)CC=CC(=O)CS; 87.8
C-C: [CH]=CCC(C)(C)C + O=[C]CS; 97.5
C-H: [CH2]C(C)(C)CC=CC(=O)CS + [H]; 102.1
C-C: [CH2]C(C)(C)C + [CH]=CC(=O)CS; 102.5
C-H: CC(C)(C)C[C]=CC(=O)CS + [H]; 106.1
C-H: CC(C)(C)CC=[C]C(=O)CS + [H]; 109.4